Isomers, computed (gas phase, 298.15 K):

C11H21NO3 (±0.2 kcal/mol):

isomer: ΔH relative to the lowest isomer listed (kcal/mol)
CCO[C@@H]1[C@H](OC)N[C@@H]2CCC[C@@]12OC: 13.4
CCO[C@@H]1[C@@H](OC)N[C@@H]2CCC[C@@]12OC: 10.0
CCO[C@@H]1[C@@H](OC)N[C@H]2CCC[C@]21OC: 2.2
CCO[C@@H]1[C@@H](OC)N[C@@H]2CCC[C@]12OC: 0.0

C9H15FS (±0.2 kcal/mol):

F[C@@H]1CC[C@H]2CCCCS[C@@H]21: 2.6
F[C@@H]1CC[C@@H]2CCCCS[C@H]21: 2.1
F[C@@H]1CC[C@@H]2CCCCS[C@@H]21: 1.3
F[C@@H]1CC[C@H]2CCCCS[C@H]21: 0.0

C6H11NOS (±0.19 kcal/mol):

C=C[C@@H](S)O/C=C\CN: 0.8
C=C[C@@H](S)O/C=C/CN: 0.0

C13H13FO (±0.7 kcal/mol):

C=CO[C@@H](C=C)/C=C/c1ccc(F)cc1: 28.0
COc1ccc(/C=C/C=C/C=C\F)cc1: 19.5
C=CC[C@@H](C=O)/C=C/c1ccc(F)cc1: 11.5
C=C/C=C(\Cc1ccccc1)C(=O)CF: 7.0
C=C/C=C(\CC)C(=O)c1ccc(F)cc1: 0.3
C=C/C=C(/C(=O)CC)c1ccc(F)cc1: 0.0

C16H21NO4S (±0.9 kcal/mol):

C#C[C@@H]1CO[C@H](SCc2cc(CO)cc(NO)c2)C[C@@H](O)C1: 60.2
CS(=O)(=O)c1ncccc1[C@@H](CO)C(=O)[C@@H]1CCC[C@@H]2C[C@@H]21: 0.0

C9H7N7O5S (±0.9 kcal/mol):

NC(=O)OC[C@@](C#Cc1ccn[nH]1)(Oc1nnns1)[N+](=O)[O-]: 19.6
O=C(NC#Cc1n[nH]c(S(=O)(=O)N/C=N\O)n1)c1cnoc1: 0.0